## Electron affinities of radicals (computed, gas phase, 298.15 K, ±0.5 kcal/mol)

| radical | anion | electron affinity (kcal/mol) |
| --- | --- | --- |
| CN(C)[C]1CC(O)OC1=O | CN(C)[C-]1CC(O)OC1=O | 29.5 |
| CN(C)[C]1CC(CO)OC1=O | CN(C)[C-]1CC(CO)OC1=O | 31.9 |
| CN(C)C1C[C](F)C(=O)O1 | CN(C)C1C[C-](F)C(=O)O1 | 40.0 |
| CN(C)C1C[CH]C(=O)O1 | CN(C)C1C[CH-]C(=O)O1 | 41.1 |
| CN(C)C1C[C](Cl)C(=O)O1 | CN(C)C1C[C-](Cl)C(=O)O1 | 45.9 |
| CN(C)C1CC(C[O])OC1=O | CN(C)C1CC(C[O-])OC1=O | 59.8 |
| [CH2]S(=O)(=O)C1CC(N(C)C)OC1=O | [CH2-]S(=O)(=O)C1CC(N(C)C)OC1=O | 60.5 |
| CN(C)C1C[C](S(C)(=O)=O)C(=O)O1 | CN(C)C1C[C-](S(C)(=O)=O)C(=O)O1 | 69.0 |